**Geometry of O=C(Nc1ccsc1)c1nncc2nc(NO)cnc12, C11H8N6O2S, computed (gas phase, Å, at the energy minimum)**

28
C11H8N6O2S
O -0.7426 -1.2215 1.2295
C -0.1990 -1.2494 0.1438
N -0.1923 -2.3154 -0.6966
C -0.7648 -3.5603 -0.4266
C -0.6145 -4.6416 -1.3444
C -1.2479 -5.7699 -0.9161
S -2.0239 -5.5272 0.5861
C -1.5100 -3.8969 0.6732
C 0.5842 -0.0758 -0.4067
N 1.4579 -0.3801 -1.3428
N 2.2779 0.5565 -1.8774
C 2.2184 1.7828 -1.4229
C 1.3012 2.2062 -0.4318
N 1.2810 3.5064 -0.0413
C 0.3753 3.8050 0.8542
N 0.4223 5.0855 1.3772
O -0.8402 5.5714 1.7772
C -0.5846 2.8507 1.3309
N -0.5691 1.6037 0.9540
C 0.4180 1.2518 0.0792
H 0.4025 -2.2211 -1.5059
H -0.0617 -4.5730 -2.2695
H -1.2939 -6.7259 -1.4080
H -1.7652 -3.2699 1.5063
H 2.9054 2.4981 -1.8554
H 0.8396 5.7373 0.7250
H -0.7099 5.8069 2.6997
H -1.3641 3.1659 2.0090

Rotational constants (GHz): 0.847, 0.130, 0.114